## Enthalpies of homolysis of CS(=O)(=O)COC(=O)c1cccc(C(N)=O)c1, calculated (isolated molecules, 298.15 K, from a machine-learned potential, ±3 kJ/mol)

bond,radicals formed,enthalpy of homolysis (kJ/mol)
C-S,C[S](=O)=O + [CH2]OC(=O)c1cccc(C(N)=O)c1,281.7
C-S,[CH3] + NC(=O)c1cccc(C(=O)OC[S](=O)=O)c1,302.1
C-O,[CH2]S(C)(=O)=O + NC(=O)c1cccc(C([O])=O)c1,369.7
C-H,CS(=O)(=O)[CH]OC(=O)c1cccc(C(N)=O)c1 + [H],415.1
C-N,CS(=O)(=O)COC(=O)c1cccc([C]=O)c1 + [NH2],416.1
C-O,CS(=O)(=O)C[O] + NC(=O)c1cccc([C]=O)c1,421.4
C-C,CS(=O)(=O)COC(=O)c1c[c]ccc1 + N[C]=O,422.6
C-H,[CH2]S(=O)(=O)COC(=O)c1cccc(C(N)=O)c1 + [H],436.8
C-C,CS(=O)(=O)CO[C]=O + NC(=O)c1c[c]ccc1,459.2
N-H,CS(=O)(=O)COC(=O)c1cccc(C([NH])=O)c1 + [H],466.7
C-H,CS(=O)(=O)COC(=O)c1cc[c]c(C(N)=O)c1 + [H],469.2
C-H,CS(=O)(=O)COC(=O)c1[c]c(C(N)=O)ccc1 + [H],469.4
C-H,CS(=O)(=O)COC(=O)c1c[c]cc(C(N)=O)c1 + [H],474.6
C-H,CS(=O)(=O)COC(=O)c1[c]ccc(C(N)=O)c1 + [H],480.3